**Conformers, computed (isolated molecules, atoms numbered as in the SMILES, hydrogens last, ±0.4 kJ/mol)**

C=C[C@@H]1C[C@@H](/C=N\O)C[C@@H](S(N)(=O)=O)C1:

conformer,shape,energy above the lowest (kJ/mol)
1,C1-C2-C3-C4 -9°; C4-C5-C6-N7 -82°; C6-N7-O8-H24 -179°; C9-C10-S11-N12 -63°; C10-S11-N12-H28 121°; C2 on C3 axial; C6 on C5 equatorial; S11 on C10 equatorial,0.0
2,C1-C2-C3-C4 -9°; C4-C5-C6-N7 -81°; C6-N7-O8-H24 -178°; C9-C10-S11-N12 -174°; C10-S11-N12-H28 115°; C2 on C3 axial; C6 on C5 equatorial; S11 on C10 equatorial,0.4
3,C1-C2-C3-C4 -9°; C4-C5-C6-N7 -80°; C6-N7-O8-H24 -178°; C9-C10-S11-N12 62°; C10-S11-N12-H28 -117°; C2 on C3 axial; C6 on C5 equatorial; S11 on C10 equatorial,0.5
4,C1-C2-C3-C4 137°; C4-C5-C6-N7 -156°; C6-N7-O8-H24 178°; C9-C10-S11-N12 -61°; C10-S11-N12-H28 117°; C2 on C3 axial; C6 on C5 equatorial; S11 on C10 equatorial,2.0
5,C1-C2-C3-C4 -119°; C4-C5-C6-N7 -155°; C6-N7-O8-H24 178°; C9-C10-S11-N12 -62°; C10-S11-N12-H28 117°; C2 on C3 axial; C6 on C5 equatorial; S11 on C10 equatorial,4.8

C=C[C@@H]1C[C@H](/C=N/O)C[C@H](S(N)(=O)=O)C1:

conformer,shape,energy above the lowest (kJ/mol)
1,C1-C2-C3-C4 -119°; C4-C5-C6-N7 120°; C6-N7-O8-H24 -180°; C9-C10-S11-N12 61°; C10-S11-N12-H28 118°; C2 on C3 equatorial; C6 on C5 equatorial; S11 on C10 equatorial,0.0
2,C1-C2-C3-C4 -119°; C4-C5-C6-N7 118°; C6-N7-O8-H24 -180°; C9-C10-S11-N12 176°; C10-S11-N12-H28 -118°; C2 on C3 equatorial; C6 on C5 equatorial; S11 on C10 equatorial,0.3
3,C1-C2-C3-C4 122°; C4-C5-C6-N7 118°; C6-N7-O8-H24 -179°; C9-C10-S11-N12 -62°; C10-S11-N12-H28 -117°; C2 on C3 equatorial; C6 on C5 equatorial; S11 on C10 equatorial,1.4
4,C1-C2-C3-C4 3°; C4-C5-C6-N7 119°; C6-N7-O8-H24 -180°; C9-C10-S11-N12 -62°; C10-S11-N12-H28 118°; C2 on C3 equatorial; C6 on C5 equatorial; S11 on C10 equatorial,1.4
5,C1-C2-C3-C4 -120°; C4-C5-C6-N7 -2°; C6-N7-O8-H24 180°; C9-C10-S11-N12 175°; C10-S11-N12-H28 117°; C2 on C3 equatorial; C6 on C5 equatorial; S11 on C10 equatorial,1.6